Calculated positions (Å), a relaxed molecule. Atoms in the order of the SMILES, hydrogens last

**O=C(/C=C\c1ccc(C(F)(F)F)cc1)OCCl**

| atom | x (Å) | y (Å) | z (Å) |
| --- | --- | --- | --- |
| O1 | -2.039 | 0.412 | -1.032 |
| C2 | -1.713 | -0.145 | -2.045 |
| C3 | -0.430 | -0.789 | -2.370 |
| C4 | 0.643 | -0.941 | -1.576 |
| C5 | 0.934 | -0.478 | -0.212 |
| C6 | 1.753 | -1.299 | 0.571 |
| C7 | 2.096 | -0.943 | 1.868 |
| C8 | 1.646 | 0.266 | 2.381 |
| C9 | 1.981 | 0.674 | 3.785 |
| F10 | 2.357 | 1.957 | 3.851 |
| F11 | 0.926 | 0.539 | 4.600 |
| F12 | 2.971 | -0.060 | 4.301 |
| C13 | 0.859 | 1.112 | 1.603 |
| C14 | 0.502 | 0.742 | 0.317 |
| O15 | -2.561 | -0.298 | -3.106 |
| C16 | -3.818 | 0.303 | -2.957 |
| Cl17 | -3.758 | 2.026 | -3.397 |
| H18 | -0.400 | -1.238 | -3.352 |
| H19 | 1.441 | -1.540 | -2.003 |
| H20 | 2.119 | -2.230 | 0.160 |
| H21 | 2.719 | -1.590 | 2.465 |
| H22 | 0.529 | 2.060 | 2.004 |
| H23 | -0.110 | 1.400 | -0.276 |
| H24 | -4.162 | 0.246 | -1.930 |
| H25 | -4.484 | -0.187 | -3.654 |

Angles: O1–C2–C3 129°, O1–C2–O15 123°, C3–C2–O15 109°, C2–C3–C4 128°, C3–C4–C5 132°, C4–C5–C6 117°, C4–C5–C14 124°, C6–C5–C14 119°, C5–C6–C7 121°, C6–C7–C8 119°, C7–C8–C9 121°, C7–C8–C13 120°, C9–C8–C13 119°, C8–C9–F10 112°, C8–C9–F11 111°, C8–C9–F12 112°, F10–C9–F11 107°, F10–C9–F12 107°, F11–C9–F12 107°, C8–C13–C14 120°, C5–C14–C13 120°, C2–O15–C16 115°, O15–C16–Cl17 111°